**Bond dissociation enthalpy by substituent (calculated, gas phase, 298.15 K, ±0.03 eV)**

{"substituent": "amino", "molecule": "NCCCCCC(=O)O", "product": "NCCC[CH]CC(=O)O + [H]", "bond_dissociation_enthalpy_ev": 4.198}
{"substituent": "fluoro", "molecule": "O=C(O)CCCCCF", "product": "O=C(O)C[CH]CCCF + [H]", "bond_dissociation_enthalpy_ev": 4.263}
{"substituent": "hydroxymethyl", "molecule": "O=C(O)CCCCCCO", "product": "O=C(O)C[CH]CCCCO + [H]", "bond_dissociation_enthalpy_ev": 4.279}
{"substituent": "methoxy", "molecule": "COCCCCCC(=O)O", "product": "COCCC[CH]CC(=O)O + [H]", "bond_dissociation_enthalpy_ev": 4.279}
{"substituent": "acetoxy", "molecule": "CC(=O)OCCCCCC(=O)O", "product": "CC(=O)OCCC[CH]CC(=O)O + [H]", "bond_dissociation_enthalpy_ev": 4.303}
{"substituent": "H", "molecule": "CCCCCC(=O)O", "product": "CCC[CH]CC(=O)O + [H]", "bond_dissociation_enthalpy_ev": 4.304}
{"substituent": "methylthio", "molecule": "CSCCCCCC(=O)O", "product": "CSCCC[CH]CC(=O)O + [H]", "bond_dissociation_enthalpy_ev": 4.305}
{"substituent": "ethynyl", "molecule": "C#CCCCCCC(=O)O", "product": "C#CCCC[CH]CC(=O)O + [H]", "bond_dissociation_enthalpy_ev": 4.306}
{"substituent": "vinyl", "molecule": "C=CCCCCCC(=O)O", "product": "C=CCCC[CH]CC(=O)O + [H]", "bond_dissociation_enthalpy_ev": 4.307}
{"substituent": "ethyl", "molecule": "CCCCCCCC(=O)O", "product": "CCCCC[CH]CC(=O)O + [H]", "bond_dissociation_enthalpy_ev": 4.308}
{"substituent": "carbamoyl", "molecule": "NC(=O)CCCCCC(=O)O", "product": "NC(=O)CCC[CH]CC(=O)O + [H]", "bond_dissociation_enthalpy_ev": 4.308}
{"substituent": "mercapto", "molecule": "O=C(O)CCCCCS", "product": "O=C(O)C[CH]CCCS + [H]", "bond_dissociation_enthalpy_ev": 4.308}
{"substituent": "phenyl", "molecule": "O=C(O)CCCCCc1ccccc1", "product": "O=C(O)C[CH]CCCc1ccccc1 + [H]", "bond_dissociation_enthalpy_ev": 4.311}
{"substituent": "aminomethyl", "molecule": "NCCCCCCC(=O)O", "product": "NCCCC[CH]CC(=O)O + [H]", "bond_dissociation_enthalpy_ev": 4.312}
{"substituent": "chloro", "molecule": "O=C(O)CCCCCCl", "product": "O=C(O)C[CH]CCCCl + [H]", "bond_dissociation_enthalpy_ev": 4.316}
{"substituent": "cyclopropyl", "molecule": "O=C(O)CCCCCC1CC1", "product": "O=C(O)C[CH]CCCC1CC1 + [H]", "bond_dissociation_enthalpy_ev": 4.317}
{"substituent": "methyl", "molecule": "CCCCCCC(=O)O", "product": "CCCC[CH]CC(=O)O + [H]", "bond_dissociation_enthalpy_ev": 4.317}
{"substituent": "bromo", "molecule": "O=C(O)CCCCCBr", "product": "O=C(O)C[CH]CCCBr + [H]", "bond_dissociation_enthalpy_ev": 4.323}
{"substituent": "cyano", "molecule": "N#CCCCCCC(=O)O", "product": "N#CCCC[CH]CC(=O)O + [H]", "bond_dissociation_enthalpy_ev": 4.332}
{"substituent": "nitro", "molecule": "O=C(O)CCCCC[N+](=O)[O-]", "product": "O=C(O)C[CH]CCC[N+](=O)[O-] + [H]", "bond_dissociation_enthalpy_ev": 4.359}